# Electron affinities of radicals (computed, isolated molecules, 298.15 K, from a machine-learned potential, ±3 kJ/mol)

| radical | anion | electron affinity (kJ/mol) |
| --- | --- | --- |
| CP(C)c1[nH]cc(C(=O)[C]2CC(N)S2)c1C#N | CP(C)c1[nH]cc(C(=O)[C-]2CC(N)S2)c1C#N | 177 |
| CC(=O)[CH]C=CN=[N+]=[N-] | CC(=O)[CH-]C=CN=[N+]=[N-] | 194 |
| [CH2]C(=O)CC=CN=[N+]=[N-] | [CH2-]C(=O)CC=CN=[N+]=[N-] | 204 |
| CP(C)C1=C(C#N)C(C(=O)C2CC(N)S2)=C[N]1 | CP(C)c1[n-]cc(C(=O)C2CC(N)S2)c1C#N | 341 |
| O=[N+]([O-])C1=NC(S(=O)(=O)c2ccccc2C(F)(F)F)=C[N]1 | O=[N+]([O-])c1nc(S(=O)(=O)c2ccccc2C(F)(F)F)c[n-]1 | 442 |